## Computed conformers (isolated molecules, atoms numbered as in the SMILES, hydrogens last, ±0.4 kJ/mol)

### C#Cn1nc(O)c2c1CN[C@@H](S(C)(=O)=O)[C@H]2Cl

conformer: shape | ΔE (kJ/mol)
1: N4-C5-O6-H19 -1°; N10-C11-S12-C13 -71° | 0.00
2: N4-C5-O6-H19 -1°; N10-C11-S12-C13 -153° | 9.59
3: N4-C5-O6-H19 -159°; N10-C11-S12-C13 -70° | 11.08
4: N4-C5-O6-H19 -1°; N10-C11-S12-C13 163° | 11.10
5: N4-C5-O6-H19 -168°; N10-C11-S12-C13 91° | 14.87

### C#Cn1nc(OC)nc1N(CC(C)(C)CNC)c1ncc(Cl)s1

1: N4-C5-O6-C7 2°; N8-C9-N10-C11 35°; C9-N10-C11-C12 82°; N10-C11-C12-C13 56°; C11-C12-C15-N16 -62°; hydrogen bond N16-H···N8 2.28 Å | 0.00
2: N4-C5-O6-C7 -180°; N8-C9-N10-C11 37°; C9-N10-C11-C12 82°; N10-C11-C12-C13 56°; C11-C12-C15-N16 -62° | 6.71
3: N4-C5-O6-C7 1°; N8-C9-N10-C11 38°; C9-N10-C11-C12 86°; N10-C11-C12-C13 -62°; C11-C12-C15-N16 60° | 8.49
4: N4-C5-O6-C7 1°; N8-C9-N10-C11 39°; C9-N10-C11-C12 87°; N10-C11-C12-C13 60°; C11-C12-C15-N16 -173° | 9.83
5: N4-C5-O6-C7 0°; N8-C9-N10-C11 -22°; C9-N10-C11-C12 102°; N10-C11-C12-C13 68°; C11-C12-C15-N16 81° | 15.10

### C#Cn1nc([Si](C)(C)CC=C)c(SC)c1C#N

1: N4-C5-Si6-C7 118°; C5-Si6-C9-C10 53°; Si6-C9-C10-C11 -105°; C5-C12-S13-C14 108° | 0.00
2: N4-C5-Si6-C7 -124°; C5-Si6-C9-C10 -66°; Si6-C9-C10-C11 -105°; C5-C12-S13-C14 -105° | 0.39
3: N4-C5-Si6-C7 122°; C5-Si6-C9-C10 177°; Si6-C9-C10-C11 102°; C5-C12-S13-C14 -111° | 1.25
4: N4-C5-Si6-C7 0°; C5-Si6-C9-C10 175°; Si6-C9-C10-C11 103°; C5-C12-S13-C14 110° | 1.33
5: N4-C5-Si6-C7 -124°; C5-Si6-C9-C10 173°; Si6-C9-C10-C11 102°; C5-C12-S13-C14 -101° | 1.63

### C#Cn1nc2c(n1)[C@@H](CCCN1CS[C@@H]3CC[C@@H]31)NCC2

1: C6-C8-C9-C10 59°; C8-C9-C10-C11 -174°; C9-C10-C11-N12 53°; C10-C11-N12-C13 64° | 0.00
2: C6-C8-C9-C10 -180°; C8-C9-C10-C11 51°; C9-C10-C11-N12 48°; C10-C11-N12-C13 69° | 1.53
3: C6-C8-C9-C10 55°; C8-C9-C10-C11 168°; C9-C10-C11-N12 -64°; C10-C11-N12-C13 162° | 1.94
4: C6-C8-C9-C10 -179°; C8-C9-C10-C11 78°; C9-C10-C11-N12 -60°; C10-C11-N12-C13 171° | 2.04
5: C6-C8-C9-C10 -65°; C8-C9-C10-C11 -63°; C9-C10-C11-N12 75°; C10-C11-N12-C13 76° | 2.12

### C#Cn1nc2c(n1)[C@@H](CCCN1CS[C@H]3CC[C@H]31)NCC2

1: C6-C8-C9-C10 179°; C8-C9-C10-C11 51°; C9-C10-C11-N12 48°; C10-C11-N12-C13 -167° | 0.00
2: C6-C8-C9-C10 37°; C8-C9-C10-C11 52°; C9-C10-C11-N12 49°; C10-C11-N12-C13 -177°; hydrogen bond N19-H···N12 2.12 Å | 0.74
3: C6-C8-C9-C10 54°; C8-C9-C10-C11 64°; C9-C10-C11-N12 51°; C10-C11-N12-C13 -161° | 0.75
4: C6-C8-C9-C10 58°; C8-C9-C10-C11 179°; C9-C10-C11-N12 -178°; C10-C11-N12-C13 -75° | 1.71
5: C6-C8-C9-C10 -180°; C8-C9-C10-C11 174°; C9-C10-C11-N12 57°; C10-C11-N12-C13 -164° | 2.35

### C#Cn1ncc(/C(=N/O)SC)n1

1: C5-C6-C7-N8 -2°; C7-N8-O9-H15 -4°; C6-C7-S10-C11 -63° | 0.00
2: C5-C6-C7-N8 -7°; C7-N8-O9-H15 -179°; C6-C7-S10-C11 146° | 0.52
3: C5-C6-C7-N8 -154°; C7-N8-O9-H15 178°; C6-C7-S10-C11 -140° | 6.07
4: C5-C6-C7-N8 -150°; C7-N8-O9-H15 3°; C6-C7-S10-C11 65° | 14.09